## Tautomeric equilibria (computed, gas phase, 298.15 K, machine-learned potential, ±0.02 eV)

| tautomer A | tautomer B | ΔH (A to B) (eV) | ΔG (A to B) (eV) | B at equilibrium (%) |
| --- | --- | --- | --- | --- |
| CCC1=C(C#N)C(=O)NC1=O | C=CC1C(=O)NC(=O)C1C#N | 0.315 | 0.344 | <1 |
| C=CC1=C(O)N=C(O)C1C#N | C=CC1C(=O)NC(=O)C1C#N | -1.107 | -1.104 | >99 |
| C=CC1C(O)=NC(O)=C1C#N | C=CC1C(=O)NC(=O)C1C#N | -1.027 | -1.026 | >99 |
| CC=C1C(=O)NC(O)=C1C#N | C=CC1C(=O)NC(=O)C1C#N | -0.186 | -0.163 | >99 |